Electron affinities of radicals (computed, gas phase, 298.15 K, machine-learned potential, ±0.02 eV)

| radical | anion | electron affinity (eV) |
| --- | --- | --- |
| C#CCC(O)[CH]C(N)=O | C#CCC(O)[CH-]C(N)=O | 2.031 |
| C#CCC([O])CC | C#CCC([O-])CC | 2.250 |
| C#CCC([O])CF | C#CCC([O-])CF | 2.525 |
| C#CCC([O])CN=[N+]=[N-] | C#CCC([O-])CN=[N+]=[N-] | 2.617 |
| C#CCC(O)CC(=O)O[O] | C#CCC(O)CC(=O)O[O-] | 2.618 |
| C#CCC(O)[CH]C(=O)OO | C#CCC(O)[CH-]C(=O)OO | 2.638 |
| C#CCC(O)CC[O] | C#CCC(O)CC[O-] | 2.698 |
| C#CCC([O])CCO | C#CCC([O-])CCO | 2.848 |
| C#CCC([O])CC(N)=O | C#CCC([O-])CC(N)=O | 3.093 |
| [C]#CCC(O)CC | [C-]#CCC(O)CC | 3.236 |
| [C]#CCC(O)CF | [C-]#CCC(O)CF | 3.390 |
| C#CCC(O)CC([NH])=O | C#CCC(O)CC([NH-])=O | 3.395 |
| [C]#CCC(O)CCO | [C-]#CCC(O)CCO | 3.479 |
| [C]#CCC(O)CN=[N+]=[N-] | [C-]#CCC(O)CN=[N+]=[N-] | 3.516 |
| [C]#CCC(O)CC(N)=O | [C-]#CCC(O)CC(N)=O | 3.531 |
| [C]#CCC(O)CC(=O)OO | [C-]#CCC(O)CC(=O)OO | 3.573 |